# Conformers of C#C/C=C/C=C\C=C/F (calculated, gas phase, atoms numbered as in the SMILES, hydrogens last, from a machine-learned potential, ±0.4 kJ/mol)

conformer: shape | ΔE (kJ/mol)
1: C3-C4-C5-C6 180°; C5-C6-C7-C8 -180° | 0.0
2: C3-C4-C5-C6 -39°; C5-C6-C7-C8 173° | 14.0
3: C3-C4-C5-C6 -179°; C5-C6-C7-C8 47° | 14.5